## Geometry of COc1oc(O)nc1N, C4H6N2O3, computed (gas phase, Å, at the energy minimum)

Rotational constants (GHz): 2.568, 1.426, 0.964

15
COc1oc(O)nc1N C4H6N2O3
C -1.9396 1.0703 -1.1228
O -1.6935 -0.0071 -0.2087
C -0.3972 -0.2714 -0.0338
O 0.2764 -0.9739 -1.0436
C 1.4948 -1.1217 -0.5342
O 2.3551 -1.7699 -1.3126
N 1.7062 -0.6281 0.6366
C 0.4734 -0.0637 0.9717
N 0.3167 0.6358 2.1646
H -1.6134 0.7965 -2.1248
H -1.4153 1.9665 -0.7932
H -3.0111 1.2383 -1.1162
H 3.1923 -1.7867 -0.8386
H 0.9004 0.2492 2.8902
H -0.6452 0.6659 2.4653